# Conformers (calculated, isolated molecules, atoms numbered as in the SMILES, hydrogens last, from a machine-learned potential, ±0.4 kJ/mol)

## O=S(=O)(N[C@@H]1CCCCO1)[C@@H]1CCCC[C@@H]2CCCCO[C@@H]2C1

| conformer | shape | ΔE (kJ/mol) |
| --- | --- | --- |
| 1 | O1-S2-N4-C5 43°; S2-N4-C5-C6 -144°; O1-S2-C11-C12 -40°; N4 on C5 equatorial | 0.0 |
| 2 | O1-S2-N4-C5 41°; S2-N4-C5-C6 -164°; O1-S2-C11-C12 -174°; N4 on C5 equatorial | 0.7 |
| 3 | O1-S2-N4-C5 172°; S2-N4-C5-C6 -156°; O1-S2-C11-C12 28°; N4 on C5 equatorial | 6.4 |
| 4 | O1-S2-N4-C5 171°; S2-N4-C5-C6 50°; O1-S2-C11-C12 72°; N4 on C5 equatorial | 8.2 |
| 5 | O1-S2-N4-C5 -146°; S2-N4-C5-C6 -98°; O1-S2-C11-C12 71°; N4 on C5 equatorial | 11.4 |

## O=S(=O)(N[C@@H]1CCCCO1)[C@@H]1CCCC[C@H]2CCCCO[C@@H]2C1

| conformer | shape | ΔE (kJ/mol) |
| --- | --- | --- |
| 1 | O1-S2-N4-C5 44°; S2-N4-C5-C6 -163°; O1-S2-C11-C12 -170°; N4 on C5 equatorial | 0.0 |
| 2 | O1-S2-N4-C5 46°; S2-N4-C5-C6 -163°; O1-S2-C11-C12 -171°; N4 on C5 equatorial | 0.1 |
| 3 | O1-S2-N4-C5 39°; S2-N4-C5-C6 -145°; O1-S2-C11-C12 -39°; N4 on C5 equatorial | 6.6 |
| 4 | O1-S2-N4-C5 -132°; S2-N4-C5-C6 -155°; O1-S2-C11-C12 -45°; N4 on C5 equatorial | 10.7 |
| 5 | O1-S2-N4-C5 178°; S2-N4-C5-C6 51°; O1-S2-C11-C12 -58°; N4 on C5 equatorial | 16.2 |